Reaction enthalpies from bond strengths (computed, isolated molecules, 298.15 K, bond dissociation enthalpies in kcal/mol, machine-learned potential, ±0.4 kcal/mol):

C=CC(S)C=O + ammonia, N → C=CC(N)S + formaldehyde, C=O; broken C-C in C=CC(S)C=O 64.0, N-H in ammonia, N 107.2; formed C-N in C=CC(N)S 69.3, C-H in formaldehyde, C=O 88.1; ΔH 171.2 - 157.4 = 13.8 kcal/mol

C=CC([SiH3])C=O + water, O → C=CC([SiH3])C(=O)O + hydrogen, [H][H]; broken C-H in C=CC([SiH3])C=O 89.0, O-H in water, O 118.6; formed C-O in C=CC([SiH3])C(=O)O 108.8, H-H in hydrogen, [H][H] 104.1; ΔH 207.6 - 212.9 = -5.3 kcal/mol